Computed enthalpies of isomers (isolated molecules, 298.15 K)

C15H23F2N3OS (±0.014 eV):

isomer                                                    ΔH relative to the lowest isomer listed (eV)
CC(C)[C@@]1(Sc2cnc[nH]2)[C@H](CN)C[C@@H]2CCO[C@@]21C(F)F  0.000
CC(C)[C@@]1(Sc2cnc[nH]2)[C@@H](CN)C[C@H]2CCO[C@]21C(F)F   0.061
CC(C)[C@@]1(Sc2cnc[nH]2)[C@@H](CN)C[C@H]2CCO[C@@]21C(F)F  0.705
CC(C)[C@@]1(Sc2cnc[nH]2)[C@@H](CN)C[C@@H]2CCO[C@]21C(F)F  0.800

C18H33N3OS (±0.014 eV):

isomer                                                ΔH relative to the lowest isomer listed (eV)
C1CC(CO[C@@H]2CC[C@@H]3CSCC[C@]34NCNC[C@@H]4C2)CCN1   0.000
C1CC(CO[C@@H]2CC[C@H]3CSCC[C@@]34NCNC[C@@H]4C2)CCN1   0.013
C1CC(CO[C@@H]2CC[C@@H]3CSCC[C@@]34NCNC[C@@H]4C2)CCN1  0.043
C1CC(CO[C@@H]2CC[C@H]3CSCC[C@@]34NCNC[C@H]4C2)CCN1    0.093

C14H27N5O4Si (±0.015 eV):

isomer                                                            ΔH relative to the lowest isomer listed (eV)
CCO[C@@H](NC(C)=O)[Si](C)(C)[C@H]1C[C@@H]([C@@H](O)n2ncnn2)CCO1   0.000
CCO[C@@H](NC(C)=O)[Si](C)(C)[C@@H]1C[C@@H]([C@H](O)n2ncnn2)CCO1   0.001
CCO[C@@H](NC(C)=O)[Si](C)(C)[C@H]1C[C@@H]([C@H](O)n2ncnn2)CCO1    0.101
CCO[C@@H](NC(C)=O)[Si](C)(C)[C@@H]1C[C@@H]([C@@H](O)n2ncnn2)CCO1  0.115

C8H8N2O (±0.02 eV):

isomer                  ΔH relative to the lowest isomer listed (eV)
CC#Cc1ccc(C(N)=O)[nH]1  0.000
N#CC[C@@H]1CN1c1ccco1   1.391

C11H12OS (±0.01 eV):

isomer                   ΔH relative to the lowest isomer listed (eV)
O=C(/C=C/c1cccs1)CC1CC1  0.000
O=C(/C=C\c1cccs1)CC1CC1  0.182

C14H19N (±0.03 eV):

isomer                             ΔH relative to the lowest isomer listed (eV)
CC(C)(C)/C=C/C=C/c1ccc(N)cc1       0.000
Cc1ccc(/N=C/C=C/C(C)(C)C)cc1       0.102
CC(C)(C)/N=C/C=C/Cc1ccccc1         0.266
CC(C)(C)CC=C=Cc1ccc(N)cc1          0.648
C=C[C@@H](Cc1ccccc1)C[C@@H](N)C=C  0.788

C8H12O3 (±0.009 eV):

isomer                         ΔH relative to the lowest isomer listed (eV)
C=CO[C@@H](/C=C\CO)[C@H]1CO1   0.000
C=CO[C@@H](/C=C\CO)[C@@H]1CO1  0.074
C=CO[C@@H](/C=C/CO)[C@H]1CO1   0.080
C=CO[C@@H](/C=C/CO)[C@@H]1CO1  0.086

C12H18N4O2S (±0.013 eV):

isomer                                                ΔH relative to the lowest isomer listed (eV)
O=C(N[C@@H]1CC[C@@H]2S[C@H](CCO)C[C@@H]21)c1nc[nH]n1  0.000
O=C(N[C@@H]1CC[C@H]2S[C@@H](CCO)C[C@@H]12)c1nc[nH]n1  0.025
O=C(N[C@@H]1CC[C@@H]2S[C@@H](CCO)C[C@H]21)c1nc[nH]n1  0.300
O=C(N[C@@H]1CC[C@@H]2S[C@H](CCO)C[C@H]21)c1nc[nH]n1   0.319